Calculated isomers (isolated molecules, 298.15 K, ±0.9 kJ/mol)

C6H6F3NO3:

| isomer | ΔH relative to the lowest isomer listed (kJ/mol) |
| --- | --- |
| NC(=O)[C@H]1C[C@H](C(F)(F)F)C(=O)O1 | 0 |
| NC(=O)[C@H]1C[C@@H](C(F)(F)F)C(=O)O1 | 1 |

C13H14F3NO4S2:

| isomer | ΔH relative to the lowest isomer listed (kJ/mol) |
| --- | --- |
| CC(=O)c1cccc(NS(=O)(=O)[C@H]2CS[C@H](OC(F)(F)F)C2)c1 | 0 |
| CC(=O)c1cccc(NS(=O)(=O)[C@H]2CS[C@@H](OC(F)(F)F)C2)c1 | 6 |

C8H12O2S:

| isomer | ΔH relative to the lowest isomer listed (kJ/mol) |
| --- | --- |
| CS[C@H]1CC[C@H](C(C)=O)C1=O | 0 |
| CS[C@H]1CC[C@@H](C(C)=O)C1=O | 3 |

C7H12O:

| isomer | ΔH relative to the lowest isomer listed (kJ/mol) |
| --- | --- |
| C=C(C)[C@H]1O[C@@H]1CC | 0 |
| C=C(C)[C@H]1O[C@H]1CC | 2 |